Calculated conformers (isolated molecules, atoms numbered as in the SMILES, hydrogens last, ±0.1 kcal/mol):

O=CN(CS)CBr

| conformer | shape | ΔE (kcal/mol) |
| --- | --- | --- |
| 1 | O1-C2-N3-C4 -2°; C2-N3-C4-S5 93°; N3-C4-S5-H11 -71°; C2-N3-C6-Br7 107° | 0.00 |
| 2 | O1-C2-N3-C4 -175°; C2-N3-C4-S5 -120°; N3-C4-S5-H11 68°; C2-N3-C6-Br7 -100° | 0.71 |
| 3 | O1-C2-N3-C4 5°; C2-N3-C4-S5 -130°; N3-C4-S5-H11 -89°; C2-N3-C6-Br7 -102° | 0.73 |
| 4 | O1-C2-N3-C4 174°; C2-N3-C4-S5 124°; N3-C4-S5-H11 92°; C2-N3-C6-Br7 105° | 1.18 |
| 5 | O1-C2-N3-C4 6°; C2-N3-C4-S5 76°; N3-C4-S5-H11 74°; C2-N3-C6-Br7 -94° | 1.97 |

O=CN(CS)CC(F)(F)F

| conformer | shape | ΔE (kcal/mol) |
| --- | --- | --- |
| 1 | O1-C2-N3-C4 5°; C2-N3-C4-S5 86°; N3-C4-S5-H14 -70°; C2-N3-C6-C7 110°; N3-C6-C7-F8 178° | 0.00 |
| 2 | O1-C2-N3-C4 -175°; C2-N3-C4-S5 107°; N3-C4-S5-H14 92°; C2-N3-C6-C7 113°; N3-C6-C7-F8 -56° | 1.22 |
| 3 | O1-C2-N3-C4 4°; C2-N3-C4-S5 112°; N3-C4-S5-H14 91°; C2-N3-C6-C7 111°; N3-C6-C7-F8 -58° | 1.47 |
| 4 | O1-C2-N3-C4 180°; C2-N3-C4-S5 73°; N3-C4-S5-H14 70°; C2-N3-C6-C7 -105°; N3-C6-C7-F8 -67° | 2.69 |

O=CN(CS)CCC(=O)O

| conformer | shape | ΔE (kcal/mol) |
| --- | --- | --- |
| 1 | O1-C2-N3-C4 -3°; C2-N3-C4-S5 -76°; N3-C4-S5-H14 69°; C2-N3-C6-C7 104°; N3-C6-C7-C8 -66° | 0.00 |
| 2 | O1-C2-N3-C4 5°; C2-N3-C4-S5 83°; N3-C4-S5-H14 -70°; C2-N3-C6-C7 118°; N3-C6-C7-C8 -69° | 0.22 |
| 3 | O1-C2-N3-C4 176°; C2-N3-C4-S5 -104°; N3-C4-S5-H14 -90°; C2-N3-C6-C7 -78°; N3-C6-C7-C8 -69° | 0.36 |
| 4 | O1-C2-N3-C4 5°; C2-N3-C4-S5 83°; N3-C4-S5-H14 -71°; C2-N3-C6-C7 124°; N3-C6-C7-C8 -55° | 1.16 |
| 5 | O1-C2-N3-C4 1°; C2-N3-C4-S5 77°; N3-C4-S5-H14 -70°; C2-N3-C6-C7 -101°; N3-C6-C7-C8 178° | 1.33 |

O=CN(CS)CCCl

| conformer | shape | ΔE (kcal/mol) |
| --- | --- | --- |
| 1 | O1-C2-N3-C4 -178°; C2-N3-C4-S5 107°; N3-C4-S5-H12 -66°; C2-N3-C6-C7 78°; N3-C6-C7-Cl8 63° | 0.00 |
| 2 | O1-C2-N3-C4 2°; C2-N3-C4-S5 79°; N3-C4-S5-H12 -66°; C2-N3-C6-C7 -93°; N3-C6-C7-Cl8 65° | 0.39 |
| 3 | O1-C2-N3-C4 4°; C2-N3-C4-S5 85°; N3-C4-S5-H12 -70°; C2-N3-C6-C7 116°; N3-C6-C7-Cl8 -66° | 0.43 |
| 4 | O1-C2-N3-C4 -178°; C2-N3-C4-S5 104°; N3-C4-S5-H12 89°; C2-N3-C6-C7 81°; N3-C6-C7-Cl8 64° | 0.82 |
| 5 | O1-C2-N3-C4 -179°; C2-N3-C4-S5 111°; N3-C4-S5-H12 -68°; C2-N3-C6-C7 -76°; N3-C6-C7-Cl8 179° | 1.40 |

O=CN(CS)Cc1ccc(C(F)(F)F)cc1

| conformer | shape | ΔE (kcal/mol) |
| --- | --- | --- |
| 1 | O1-C2-N3-C4 5°; C2-N3-C4-S5 85°; N3-C4-S5-H20 -72°; C2-N3-C6-C7 134°; N3-C6-C7-C8 129° | 0.00 |
| 2 | O1-C2-N3-C4 -180°; C2-N3-C4-S5 110°; N3-C4-S5-H20 88°; C2-N3-C6-C7 122°; N3-C6-C7-C8 -57° | 1.21 |
| 3 | O1-C2-N3-C4 5°; C2-N3-C4-S5 105°; N3-C4-S5-H20 88°; C2-N3-C6-C7 128°; N3-C6-C7-C8 137° | 1.38 |
| 4 | O1-C2-N3-C4 -171°; C2-N3-C4-S5 79°; N3-C4-S5-H20 67°; C2-N3-C6-C7 -97°; N3-C6-C7-C8 -112° | 1.48 |

O=CN(CS)Cc1ccc(F)cc1

| conformer | shape | ΔE (kcal/mol) |
| --- | --- | --- |
| 1 | O1-C2-N3-C4 5°; C2-N3-C4-S5 84°; N3-C4-S5-H17 -71°; C2-N3-C6-C7 134°; N3-C6-C7-C8 123° | 0.00 |
| 2 | O1-C2-N3-C4 4°; C2-N3-C4-S5 104°; N3-C4-S5-H17 86°; C2-N3-C6-C7 133°; N3-C6-C7-C8 127° | 1.34 |
| 3 | O1-C2-N3-C4 -178°; C2-N3-C4-S5 -111°; N3-C4-S5-H17 -87°; C2-N3-C6-C7 -113°; N3-C6-C7-C8 -114° | 1.35 |
| 4 | O1-C2-N3-C4 -171°; C2-N3-C4-S5 79°; N3-C4-S5-H17 66°; C2-N3-C6-C7 -99°; N3-C6-C7-C8 -111° | 1.52 |
| 5 | O1-C2-N3-C4 -1°; C2-N3-C4-S5 -83°; N3-C4-S5-H17 -77°; C2-N3-C6-C7 114°; N3-C6-C7-C8 112° | 2.26 |